Electron affinities of radicals, computed (gas phase, 298.15 K, from a machine-learned potential, ±1.9 kJ/mol):

radical: anion, electron affinity (kJ/mol)
[O]C(O)CC(F)F: [O-]C(O)CC(F)F, 277
C[C](C(=O)O)P(C)C: C[C-](C(=O)O)P(C)C, 188
CC(C([O])=O)P(C)C: CC(C(=O)[O-])P(C)C, 342
COc1cccc(S(=O)(=O)[N]C[N+](=O)[O-])c1: COc1cccc(S(=O)(=O)[N-]C[N+](=O)[O-])c1, 394
CC1CCCC(C(F)(F)F)[N]1: CC1CCCC(C(F)(F)F)[N-]1, 137